**Isomers, computed (gas phase, 298.15 K)**

**C4H4F3N3O3 (±0.02 eV)**

isomer: ΔH relative to the lowest isomer listed (eV)
Nc1nc(NO)oc1OC(F)(F)F: 0.000
ON[C@H](Oc1nnco1)C(F)(F)F: 0.649

**C11H12N2OS2 (±0.011 eV)**

c1ccc(/N=N/[C@]23CSO[C@H]2CCS3)cc1: 0.000
c1ccc(/N=N/[C@]23CSO[C@@H]2CCS3)cc1: 0.345

**C10H15N3S (±0.01 eV)**

CS/C(=C\c1nnc[nH]1)C1CCCC1: 0.000
CS/C(=C/c1nnc[nH]1)C1CCCC1: 0.061

**C6H10O2S (±0.018 eV)**

CC[C@H]1C[C@H](S)OC1=O: 0.000
CCOC(=S)CC(C)=O: 0.768
C=CCCC(=O)SCO: 0.987
C=CO[C@H](O)/C=C/SC: 1.977
CCC#CCS(C)(=O)=O: 2.269
CCC=C=CS(C)(=O)=O: 2.324

**C9H8F3NO4S (±0.03 eV)**

CS(=O)(=O)N(C(=O)O)c1ccc(C(F)(F)F)cc1: 0.000
O=C(O)CNS(=O)(=O)c1cccc(C(F)(F)F)c1: 0.091

**C7H6O3 (±0.009 eV)**

O=C(O)/C=C/c1ccco1: 0.000
O=C(O)/C=C\c1ccco1: 0.136